## Conformers (computed, gas phase, atoms numbered as in the SMILES, hydrogens last, from a machine-learned potential, ±0.004 eV)

### C=CO[C@H](/C=C/COC)C(N)=O

| conformer | shape | energy above the lowest (eV) |
| --- | --- | --- |
| 1 | C1-C2-O3-C4 7°; C2-O3-C4-C5 -83°; O3-C4-C5-C6 -3°; C5-C6-C7-O8 -125°; C6-C7-O8-C9 68° | 0.000 |
| 2 | C1-C2-O3-C4 -5°; C2-O3-C4-C5 -166°; O3-C4-C5-C6 133°; C5-C6-C7-O8 2°; C6-C7-O8-C9 -179° | 0.012 |
| 3 | C1-C2-O3-C4 -7°; C2-O3-C4-C5 -163°; O3-C4-C5-C6 2°; C5-C6-C7-O8 -126°; C6-C7-O8-C9 -178° | 0.015 |
| 4 | C1-C2-O3-C4 2°; C2-O3-C4-C5 -77°; O3-C4-C5-C6 139°; C5-C6-C7-O8 -120°; C6-C7-O8-C9 67° | 0.023 |
| 5 | C1-C2-O3-C4 -5°; C2-O3-C4-C5 -163°; O3-C4-C5-C6 -131°; C5-C6-C7-O8 -125°; C6-C7-O8-C9 -176° | 0.042 |

### C=CO[C@H](/C=C\COC)C(N)=O

| conformer | shape | energy above the lowest (eV) |
| --- | --- | --- |
| 1 | C1-C2-O3-C4 -6°; C2-O3-C4-C5 -165°; O3-C4-C5-C6 157°; C5-C6-C7-O8 -132°; C6-C7-O8-C9 73° | 0.000 |
| 2 | C1-C2-O3-C4 -1°; C2-O3-C4-C5 -168°; O3-C4-C5-C6 132°; C5-C6-C7-O8 72°; C6-C7-O8-C9 -180°; hydrogen bond N11-H···O8 2.00 Å | 0.014 |
| 3 | C1-C2-O3-C4 170°; C2-O3-C4-C5 -70°; O3-C4-C5-C6 157°; C5-C6-C7-O8 -141°; C6-C7-O8-C9 -175° | 0.044 |
| 4 | C1-C2-O3-C4 -169°; C2-O3-C4-C5 -164°; O3-C4-C5-C6 148°; C5-C6-C7-O8 133°; C6-C7-O8-C9 -71° | 0.085 |

### C[C@]12CNCC[C@H]1C2

| conformer | shape | energy above the lowest (eV) |
| --- | --- | --- |
| 1 | differs in other angles | 0.000 |
| 2 | differs in other angles | 0.070 |
| 3 | differs in other angles | 0.177 |
| 4 | differs in other angles | 0.209 |

### OOCc1ccc(Cl)cc1

| conformer | shape | energy above the lowest (eV) |
| --- | --- | --- |
| 1 | H11-O1-O2-C3 98°; O1-O2-C3-C4 -69°; O2-C3-C4-C5 -69° | 0.000 |
| 2 | H11-O1-O2-C3 121°; O1-O2-C3-C4 65°; O2-C3-C4-C5 -147° | 0.039 |
| 3 | H11-O1-O2-C3 -117°; O1-O2-C3-C4 -175°; O2-C3-C4-C5 75° | 0.041 |
| 4 | H11-O1-O2-C3 119°; O1-O2-C3-C4 65°; O2-C3-C4-C5 -109° | 0.044 |

### c1nc2c(s1)[C@H](CCc1ccc3c(c1)NCCCN3)C2

| conformer | shape | energy above the lowest (eV) |
| --- | --- | --- |
| 1 | C4-C6-C7-C8 82°; C6-C7-C8-C9 -63°; C7-C8-C9-C10 -75° | 0.000 |
| 2 | C4-C6-C7-C8 66°; C6-C7-C8-C9 56°; C7-C8-C9-C10 74° | 0.009 |
| 3 | C4-C6-C7-C8 66°; C6-C7-C8-C9 57°; C7-C8-C9-C10 75° | 0.009 |
| 4 | C4-C6-C7-C8 66°; C6-C7-C8-C9 59°; C7-C8-C9-C10 -102° | 0.017 |
| 5 | C4-C6-C7-C8 67°; C6-C7-C8-C9 59°; C7-C8-C9-C10 -101° | 0.019 |

### N/C=N/C(=O)CC1CC1

| conformer | shape | energy above the lowest (eV) |
| --- | --- | --- |
| 1 | H10-N1-C2-N3 0°; C2-N3-C4-O5 11°; N3-C4-C6-C7 173°; C4-C6-C7-C8 -87° | 0.000 |
| 2 | H10-N1-C2-N3 0°; C2-N3-C4-O5 -8°; N3-C4-C6-C7 -176°; C4-C6-C7-C8 90° | 0.001 |
| 3 | H10-N1-C2-N3 178°; C2-N3-C4-O5 -10°; N3-C4-C6-C7 174°; C4-C6-C7-C8 -157° | 0.001 |
| 4 | H10-N1-C2-N3 -180°; C2-N3-C4-O5 -12°; N3-C4-C6-C7 -65°; C4-C6-C7-C8 -149° | 0.005 |
| 5 | H10-N1-C2-N3 -1°; C2-N3-C4-O5 -9°; N3-C4-C6-C7 67°; C4-C6-C7-C8 148° | 0.008 |